# Conformers (calculated, isolated molecules, atoms numbered as in the SMILES, hydrogens last, ±0.004 eV)

## F/C=C\OCBr

conformer,shape,ΔE (eV)
1,C2-C3-O4-C5 -160°; C3-O4-C5-Br6 -71°,0.000
2,C2-C3-O4-C5 -17°; C3-O4-C5-Br6 -70°,0.029
3,C2-C3-O4-C5 0°; C3-O4-C5-Br6 -180°,0.140

## FC/C=C/OCc1ccccc1

conformer,shape,ΔE (eV)
1,F1-C2-C3-C4 -112°; C3-C4-O5-C6 -1°; C4-O5-C6-C7 179°; O5-C6-C7-C8 -96°,0.000
2,F1-C2-C3-C4 113°; C3-C4-O5-C6 -1°; C4-O5-C6-C7 73°; O5-C6-C7-C8 37°,0.004
3,F1-C2-C3-C4 -112°; C3-C4-O5-C6 171°; C4-O5-C6-C7 -67°; O5-C6-C7-C8 -41°,0.058
4,F1-C2-C3-C4 -112°; C3-C4-O5-C6 -178°; C4-O5-C6-C7 65°; O5-C6-C7-C8 -142°,0.059
5,F1-C2-C3-C4 0°; C3-C4-O5-C6 3°; C4-O5-C6-C7 -74°; O5-C6-C7-C8 149°,0.065

## FC/C=C/OCc1ccco1

conformer,shape,ΔE (eV)
1,F1-C2-C3-C4 -111°; C3-C4-O5-C6 1°; C4-O5-C6-C7 -71°; O5-C6-C7-C8 -52°,0.000
2,F1-C2-C3-C4 -111°; C3-C4-O5-C6 0°; C4-O5-C6-C7 -180°; O5-C6-C7-C8 9°,0.002
3,F1-C2-C3-C4 -111°; C3-C4-O5-C6 2°; C4-O5-C6-C7 -82°; O5-C6-C7-C8 37°,0.038
4,F1-C2-C3-C4 1°; C3-C4-O5-C6 0°; C4-O5-C6-C7 -71°; O5-C6-C7-C8 -44°,0.064
5,F1-C2-C3-C4 0°; C3-C4-O5-C6 0°; C4-O5-C6-C7 -180°; O5-C6-C7-C8 -1°,0.068